## Calculated heats of reaction (gas phase, 298.15 K, from a machine-learned potential, ±0.7 kcal/mol)

| reaction | reaction enthalpy (kcal/mol) |
| --- | --- |
| CCc1ccc(S(C)(=O)=O)[nH]1 + ClCl = CCc1cc(Cl)c(S(C)(=O)=O)[nH]1 + Cl | -26.3 |
| CCc1ccc(S(C)(=O)=O)[nH]1 + O[N+](=O)[O-] = CCc1[nH]c(S(C)(=O)=O)cc1[N+](=O)[O-] + O | -29.9 |
| CCc1ccc(S(C)(=O)=O)[nH]1 + ClCl = CCc1ccc(S(=O)(=O)CCl)[nH]1 + Cl | -23.9 |
| CCc1ccc(S(C)(=O)=O)[nH]1 + ClCl = CS(=O)(=O)c1ccc(CCCl)[nH]1 + Cl | -28.9 |
| CCc1ccc(SC)[nH]1 + ClCl = CSc1ccc(CCCl)[nH]1 + Cl | -31.6 |
| CCc1ccc(SC)[nH]1 + O[N+](=O)[O-] = CCc1[nH]c(SC)cc1[N+](=O)[O-] + O | -34.3 |
| CCc1ccc(SC)[nH]1 + O[N+](=O)[O-] = CCc1cc([N+](=O)[O-])c(SC)[nH]1 + O | -32.6 |
| CCc1ccc(SC)[nH]1 + ClCl = CCc1cc(Cl)c(SC)[nH]1 + Cl | -30.1 |